A relaxed molecule, computed positions (bohr). Atoms in no particular order

14
C4H7NOS
O -2.543 -0.956 2.857
H 1.651 -1.322 -1.341
N 0.347 -0.465 -0.262
H -1.832 -5.754 1.879
H 1.007 -4.847 3.352
H -1.179 7.083 -1.131
C -0.929 -1.868 1.502
H 0.922 -5.233 0.029
H 2.561 2.718 -3.497
C -0.104 2.114 -0.596
H -1.545 2.842 0.652
C 1.125 3.525 -2.285
S 0.669 6.763 -2.824
C -0.148 -4.602 1.668

Bonds of each atom but hydrogen, with their lengths:
O1: C7 2.296
N3: H2 1.897, C7 2.590, C10 2.639
C7: O1 2.296, N3 2.590, C14 2.848
C10: N3 2.639, H11 2.041, C12 2.521
C12: H9 2.045, C10 2.521, S13 3.314
S13: H6 2.527, C12 3.314
C14: H4 2.051, H5 2.057, C7 2.848, H8 2.057

Double bonds: O1=C7, C10=C12

C10=C12 E: N3 and S13 on opposite sides

SMILES: CC(=O)N/C=C/S

Atoms in the order of the SMILES: C14, C7, O1, N3, C10, C12, S13